**Geometry and vibrations (computed, gas phase, Å, at the energy minimum)**

**CS(=O)(=O)[C@H]1CC[C@@H]2SCSC[C@@]12C=O, C9H14O3S3**

Frequencies (harmonic, cm-1): 42, 61, 74, 126, 153, 172, 182, 194, 210, 224, 243, 251, 271, 302, 333, 335, 370, 392, 441, 500, 514, 548, 600, 632, 669, 686, 746, 768, 785, 813, 823, 850, 888, 925, 943, 951, 972, 981, 1017, 1036, 1080, 1093, 1102, 1156, 1166, 1174, 1190, 1221, 1231, 1243, 1266, 1296, 1309, 1314, 1343, 1355, 1358, 1366, 1368, 1410, 1434, 1462, 1463, 1467, 1486, 1511, 1754, 3029, 3030, 3051, 3064, 3068, 3069, 3069, 3099, 3122, 3128, 3134, 3134, 3167, 3183
Zero-point energy: 6.199 eV
Entropy at 298.15 K (vibrations below 60 cm^-1 counted as 60): 514.2 J/(mol K)
Rotational constants (GHz): 0.717, 0.357, 0.319

29
CS(=O)(=O)[C@H]1CC[C@@H]2SCSC[C@@]12C=O C9H14O3S3
C -0.4946 1.3730 -1.1982
H 1.7961 -0.8550 -3.8794
C 0.6834 0.5469 -0.6240
C -1.6070 -1.5459 2.7468
H -0.1604 2.3627 -1.4990
O 2.2910 -1.4453 -1.1927
C -1.2890 0.1593 0.6963
H 1.5981 1.1348 -0.5642
S 0.1721 -1.6796 2.9799
H -1.9454 -2.2757 2.0109
O -0.0841 -1.6238 -1.8947
H 0.6502 0.4868 -3.6190
C 0.2542 0.1121 0.8077
S -2.1785 0.0968 2.2600
H -2.5711 1.4546 -0.4924
H 0.6949 0.9553 2.8271
C 1.5087 -0.0414 -3.2170
C -1.5591 1.4272 -0.0949
C 0.7280 -1.2631 1.3042
O 1.1224 2.2889 1.3852
H -1.4152 2.3026 0.5386
H 0.3796 -2.0385 0.6232
H 2.3508 0.6256 -3.0543
C 0.7320 1.2076 1.7604
H -1.5873 -0.7103 0.1023
H -2.0644 -1.7754 3.7065
H -0.9145 0.8703 -2.0688
S 1.0944 -0.8253 -1.6872
H 1.8145 -1.3250 1.3368

**CCc1ccnc(C)n1, C7H10N2**

Frequencies (harmonic, cm-1): 14, 43, 128, 182, 214, 286, 324, 425, 441, 538, 587, 642, 746, 786, 804, 850, 918, 996, 1001, 1009, 1028, 1071, 1092, 1098, 1130, 1212, 1259, 1298, 1312, 1372, 1399, 1409, 1444, 1472, 1489, 1490, 1500, 1505, 1518, 1611, 1627, 3043, 3053, 3055, 3100, 3122, 3129, 3135, 3167, 3172, 3208
Zero-point energy: 4.368 eV
Entropy at 298.15 K (vibrations below 60 cm^-1 counted as 60): 390.0 J/(mol K)
Rotational constants (GHz): 2.899, 1.273, 0.951

19
CCc1ccnc(C)n1 C7H10N2
H -0.5668 -0.4836 -2.5512
C 0.5068 -0.7147 2.1186
H 2.2901 -0.6491 -1.4620
C -2.1311 1.6501 1.3259
H 0.8279 -1.2590 2.9978
H 0.8468 -0.9979 -3.4804
C 0.6979 -0.1033 -0.1597
H 1.4431 0.8359 -1.8973
N -0.5631 0.0664 2.2661
C 1.1834 -0.8372 0.9165
C 1.3081 -0.1802 -1.5267
C 0.4093 -0.9597 -2.4845
C -0.9543 0.7386 1.1768
H -2.7972 1.2791 2.0991
H 2.0496 -1.4747 0.8194
H 0.2670 -1.9819 -2.1347
H -1.7873 2.6415 1.6226
N -0.3744 0.6853 -0.0260
H -2.6558 1.7444 0.3798

**CP(C)[C@H](COc1ccccc1)C(=O)O, C11H15O3P**

Frequencies (harmonic, cm-1): 29, 30, 43, 60, 100, 111, 150, 177, 200, 208, 230, 241, 263, 273, 293, 334, 419, 454, 497, 515, 591, 600, 622, 643, 682, 702, 703, 732, 764, 805, 828, 830, 851, 868, 898, 899, 927, 975, 977, 996, 1014, 1044, 1060, 1088, 1105, 1120, 1160, 1171, 1194, 1202, 1272, 1279, 1316, 1324, 1331, 1338, 1359, 1409, 1428, 1463, 1466, 1479, 1481, 1492, 1511, 1536, 1638, 1654, 1798, 3020, 3033, 3035, 3075, 3092, 3122, 3123, 3131, 3134, 3184, 3191, 3205, 3212, 3220, 3762
Zero-point energy: 6.620 eV
Entropy at 298.15 K (vibrations below 60 cm^-1 counted as 60): 531.4 J/(mol K)
Rotational constants (GHz): 1.193, 0.251, 0.227

30
CP(C)[C@H](COc1ccccc1)C(=O)O C11H15O3P
C -1.2022 -3.0609 -1.0378
C -2.1478 -4.3757 0.7503
C -2.0286 -3.2878 1.6005
H 2.2780 2.1986 1.3096
C -1.0877 -1.9694 -0.1757
H -2.5581 -5.3076 1.1102
C -1.7290 -4.2540 -0.5742
O -0.5688 -0.8364 -0.7271
C -1.4988 -2.0789 1.1491
P 0.1919 2.9854 0.2462
H 2.2985 3.6199 -0.8835
H -1.3303 0.6086 0.5456
O 1.8997 1.3541 -2.3920
C 1.3348 2.6344 1.6374
H -0.3641 1.5323 -1.5908
C 0.2460 1.3710 -0.7018
H 0.2966 -0.0033 0.9507
C 1.2910 4.0252 -0.7914
C 1.6329 0.9899 -1.1210
C -0.3743 0.2729 0.1342
O 2.4533 0.4588 -0.4153
H -1.8123 -5.0952 -1.2478
H 0.8611 1.9635 2.3524
H -0.8710 -2.9491 -2.0600
H -2.3475 -3.3674 2.6302
H 1.5278 3.5783 2.1475
H -1.4158 -1.2471 1.8311
H 0.8617 4.1393 -1.7854
H 2.8136 1.0899 -2.5605
H 1.3491 5.0109 -0.3308

**C=C[C@H]1[C@H]2CC[C@H](N)C[C@H]2[C@H](S)C[C@]1(F)N(C)/C=N\OC(F)F, C15H24F3N3OS**

Frequencies (harmonic, cm-1): 11, 30, 37, 54, 68, 73, 89, 95, 101, 112, 130, 163, 188, 202, 211, 245, 249, 253, 257, 271, 292, 304, 313, 331, 350, 360, 381, 393, 412, 444, 466, 477, 493, 506, 530, 540, 570, 587, 641, 658, 662, 728, 772, 781, 804, 847, 864, 871, 876, 886, 904, 921, 935, 937, 949, 952, 977, 993, 1012, 1033, 1040, 1053, 1070, 1085, 1096, 1111, 1116, 1123, 1134, 1142, 1149, 1160, 1168, 1188, 1199, 1204, 1222, 1230, 1253, 1258, 1276, 1288, 1300, 1311, 1320, 1322, 1340, 1343, 1354, 1362, 1368, 1373, 1382, 1386, 1390, 1401, 1405, 1414, 1416, 1435, 1466, 1472, 1482, 1487, 1503, 1504, 1508, 1527, 1658, 1690, 1714, 2707, 2999, 3001, 3005, 3011, 3021, 3036, 3052, 3056, 3062, 3067, 3091, 3101, 3102, 3116, 3140, 3148, 3149, 3165, 3181, 3236, 3244, 3482, 3569
Zero-point energy: 10.634 eV
Entropy at 298.15 K (vibrations below 60 cm^-1 counted as 60): 674.3 J/(mol K)
Rotational constants (GHz): 0.516, 0.108, 0.097

47
C=C[C@H]1[C@H]2CC[C@H](N)C[C@H]2[C@H](S)C[C@]1(F)N(C)/C=N\OC(F)F C15H24F3N3OS
C -0.4503 0.5191 -0.7503
C 0.6435 -0.7878 1.1622
H 0.7282 -2.8200 3.0641
H 0.8691 -5.6146 1.9328
C 1.5508 -1.4729 0.1245
H 2.4089 -0.8175 -0.0657
O -1.7753 4.3259 -2.0198
C -2.5641 5.3266 -2.5089
C -2.0632 2.3021 -1.0567
H -1.0416 2.8493 3.0066
H 1.2544 2.2305 -1.3708
H -3.3565 5.6048 -1.8206
N -0.7935 1.8438 -1.2814
H 0.6223 2.7959 2.2062
N -2.6434 3.4120 -1.3444
C -0.7348 1.2959 1.6145
H 1.3154 0.3265 -1.9668
C 0.4117 -0.2423 -1.7437
C -0.4714 -1.7213 1.6449
H -0.6961 -3.6899 2.5072
H -1.1703 -1.9396 0.8370
C 0.1712 0.5889 0.6512
H 2.7239 -3.2897 -0.0349
H 1.8130 -3.6233 -2.0499
F -1.6421 -0.1893 -0.6574
F -1.7514 6.3645 -2.7549
H -0.0830 -2.2227 -1.0969
H 0.3479 -3.9832 0.2849
F -3.1167 4.9699 -3.6877
H -1.0470 -1.2253 2.4274
H 2.7098 -2.5598 1.5574
H -1.7332 0.8941 1.7414
H 1.0742 1.1974 0.5415
H -0.1589 -0.3343 -2.6674
C 0.1086 -3.0258 2.1839
C 0.9775 -3.7299 1.1448
C 0.3221 2.7818 -1.4284
H 0.3098 3.5252 -0.6320
H -2.7397 1.6063 -0.5880
C 2.0824 -2.7886 0.6884
S 1.8172 -2.3745 -2.5281
H 0.2775 3.2884 -2.3844
H 2.1965 -4.7964 2.3829
C 0.8132 -1.6151 -1.2109
C -0.3675 2.3694 2.3122
H 1.2685 -0.5753 2.0368
N 1.5822 -4.9790 1.5975

**C=C[C@H]1[C@H]2CC[C@H](N)C[C@H]2[C@H](S)C[C@@]1(F)N(C)/C=N/OC(F)F, C15H24F3N3OS**

Frequencies (harmonic, cm-1): 16, 33, 35, 59, 63, 76, 83, 106, 110, 142, 164, 167, 190, 195, 217, 236, 242, 249, 268, 275, 286, 300, 320, 328, 345, 352, 367, 370, 420, 437, 454, 487, 490, 502, 535, 555, 561, 584, 625, 636, 661, 709, 726, 770, 792, 810, 834, 858, 876, 890, 917, 934, 942, 958, 966, 982, 992, 998, 1005, 1020, 1024, 1052, 1062, 1078, 1091, 1103, 1108, 1124, 1139, 1145, 1152, 1168, 1178, 1190, 1194, 1203, 1236, 1242, 1267, 1275, 1283, 1288, 1304, 1305, 1316, 1325, 1330, 1342, 1351, 1355, 1365, 1377, 1386, 1391, 1405, 1407, 1408, 1421, 1431, 1434, 1464, 1466, 1485, 1488, 1499, 1506, 1515, 1520, 1656, 1690, 1694, 2707, 2948, 3016, 3025, 3029, 3030, 3038, 3049, 3055, 3062, 3071, 3077, 3080, 3094, 3132, 3138, 3140, 3143, 3152, 3172, 3212, 3237, 3492, 3578
Zero-point energy: 10.627 eV
Entropy at 298.15 K (vibrations below 60 cm^-1 counted as 60): 671.5 J/(mol K)
Rotational constants (GHz): 0.500, 0.108, 0.096

47
C=C[C@H]1[C@H]2CC[C@H](N)C[C@H]2[C@H](S)C[C@@]1(F)N(C)/C=N/OC(F)F C15H24F3N3OS
H 1.3636 0.3378 -1.4143
F -3.2595 -6.5524 -0.7558
H 1.3886 2.4221 3.1258
H 2.0643 0.3178 2.0117
C -0.2530 -0.5005 0.6292
C 0.5792 -2.4674 1.9266
H 0.8531 -1.3587 -3.1350
C 0.7612 -1.5498 0.9792
H 2.9300 2.6196 2.3044
H -0.7302 3.3993 2.0510
C 0.0289 2.0148 -1.0476
H 1.0093 5.6317 1.6637
C -0.5296 -0.4504 -0.8950
C 1.2695 3.6233 1.3711
C -1.2097 -2.7267 -0.9850
H -2.1314 2.1799 -2.0090
C 0.3163 0.5998 -1.5811
N 1.4011 4.8437 2.1641
H -1.5784 -2.5831 0.0203
H -2.2841 -5.9117 -2.3852
F -1.8792 -0.0178 -1.0367
C -0.0822 -1.8666 -2.9263
H -1.2026 -0.7732 1.0937
C -2.2396 -5.8801 -1.3002
H 1.8048 3.7004 0.4140
F -1.1003 -6.4872 -0.8984
S -1.0603 2.9690 -2.1514
N -0.4177 -1.7387 -1.5137
H -0.3459 -2.5195 2.4871
C -0.2073 3.3769 1.0917
C 1.8624 2.4540 2.1409
H 0.1390 0.5893 -2.6522
H -0.6158 4.1874 0.4831
H -1.5578 1.8848 0.3767
H 1.3429 -3.1938 2.1625
C 0.1403 0.8905 1.2117
H 0.0398 -2.9229 -3.1405
H 1.6966 -1.5316 0.4305
N -1.4971 -3.7852 -1.6459
O -2.3119 -4.6081 -0.8097
C 1.6398 1.1278 1.4199
H 2.1756 1.1323 0.4658
H 2.3781 5.0559 2.3232
H 0.9615 2.5755 -1.1111
H -0.8700 -1.4717 -3.5710
C -0.4781 2.0378 0.4060
H -0.3041 0.9253 2.2111

**C=C[C@H]1[C@H]2CC[C@@H](N)C[C@H]2[C@H](S)C[C@]1(F)N(C)/C=N/OC(F)F, C15H24F3N3OS**

Frequencies (harmonic, cm-1): 16, 26, 37, 60, 69, 74, 82, 100, 118, 130, 148, 160, 178, 185, 193, 221, 227, 237, 246, 254, 265, 289, 305, 310, 326, 348, 372, 397, 408, 423, 433, 453, 481, 498, 526, 538, 580, 585, 600, 638, 664, 715, 751, 780, 799, 820, 841, 867, 880, 897, 926, 939, 950, 962, 980, 983, 993, 1002, 1012, 1030, 1040, 1054, 1094, 1096, 1100, 1102, 1130, 1139, 1146, 1149, 1155, 1162, 1173, 1177, 1196, 1206, 1208, 1234, 1256, 1272, 1282, 1286, 1303, 1314, 1321, 1321, 1330, 1345, 1348, 1354, 1365, 1372, 1382, 1385, 1389, 1397, 1405, 1420, 1426, 1439, 1465, 1466, 1479, 1488, 1493, 1498, 1516, 1521, 1659, 1680, 1691, 2716, 2985, 3011, 3017, 3025, 3026, 3028, 3039, 3057, 3059, 3072, 3073, 3100, 3107, 3113, 3120, 3138, 3142, 3163, 3169, 3214, 3236, 3480, 3566
Zero-point energy: 10.614 eV
Entropy at 298.15 K (vibrations below 60 cm^-1 counted as 60): 679.7 J/(mol K)
Rotational constants (GHz): 0.467, 0.109, 0.096

47
C=C[C@H]1[C@H]2CC[C@@H](N)C[C@H]2[C@H](S)C[C@]1(F)N(C)/C=N/OC(F)F C15H24F3N3OS
C -0.8287 0.9502 0.0886
H -2.4771 0.6070 -2.3630
S -1.9223 -0.5193 3.7245
H -1.0160 -1.0814 4.5301
C 0.6541 -2.2054 2.7261
H -1.9950 1.5353 1.7682
F -0.2209 3.4680 -5.2059
C -0.8816 4.3869 -4.4634
H -2.5164 0.0188 1.0314
C -0.9460 2.7226 -1.5726
H 3.4296 -1.5077 2.1330
H -0.4717 -1.2872 -3.1223
H -1.0932 -2.1223 1.4546
H 0.8766 -0.2662 -3.8670
C 0.5392 -1.1928 0.4048
H 2.9165 -3.1708 3.7736
C 0.2983 -0.5362 -2.9956
F -0.3960 5.5877 -4.7997
H 2.4754 -0.3794 -0.1426
F 0.2306 1.7424 0.5142
C -2.7623 1.1764 -1.4746
C -0.2435 -1.4784 1.7048
C 1.9556 -0.7308 0.7474
H 0.0741 -2.9155 3.3134
H -1.9415 4.3155 -4.6912
H 3.2600 -4.2654 2.6293
H 1.0694 -1.4719 3.4297
C -1.6437 0.6059 1.3203
O -0.6197 4.2223 -3.1355
C -0.2569 -0.3043 -0.5732
H 1.4240 -3.6113 1.3212
H -3.2798 0.5306 -0.7735
H -0.0281 3.1239 -1.1689
H 0.6428 -2.1439 -0.1258
H 0.0032 0.4314 2.6734
H 1.2927 0.7864 -1.7206
N -1.6032 1.7774 -0.8340
C 0.5176 0.0344 -1.8125
C -0.8130 -0.1959 2.3138
H -1.1315 -0.8898 -0.8775
H -3.4334 1.9719 -1.7867
N 2.4975 -3.7589 3.0620
H 1.9116 0.1159 1.4329
H 3.3405 -2.4037 0.6292
C 1.8225 -2.9244 2.0717
C 2.7356 -1.8961 1.3836
N -1.4457 3.1480 -2.6755